# Computed geometry and vibrations (isolated molecules, Å, at the energy minimum)

## CP(C)N1C[C@H](N)CC[C@@H]1CC(=O)[C@H]1CNCN[C@H]1OC(F)(F)F, C14H26F3N4O2P

Vibrational wavenumbers, cm⁻¹: 18, 25, 31, 40, 47, 65, 74, 85, 101, 111, 132, 164, 170, 196, 199, 216, 232, 239, 242, 245, 259, 276, 300, 315, 322, 335, 356, 371, 389, 429, 442, 445, 450, 498, 502, 509, 535, 582, 587, 626, 676, 680, 686, 702, 729, 732, 786, 803, 821, 826, 834, 847, 853, 860, 871, 895, 901, 912, 943, 961, 963, 971, 982, 1000, 1003, 1023, 1031, 1061, 1070, 1094, 1097, 1110, 1122, 1131, 1165, 1180, 1186, 1188, 1214, 1231, 1232, 1250, 1256, 1259, 1270, 1283, 1289, 1297, 1310, 1321, 1324, 1331, 1333, 1342, 1357, 1371, 1377, 1387, 1392, 1410, 1413, 1425, 1430, 1432, 1462, 1466, 1476, 1478, 1482, 1489, 1490, 1494, 1498, 1507, 1509, 1532, 1658, 1735, 2947, 3011, 3018, 3020, 3030, 3033, 3041, 3044, 3049, 3050, 3062, 3073, 3083, 3085, 3094, 3100, 3101, 3105, 3119, 3126, 3127, 3135, 3493, 3497, 3522, 3582
Zero-point energy: 1101.8 kJ/mol
Entropy at 298.15 K (vibrations below 60 cm^-1 counted as 60): 696.7 J/(mol K)
Rotational constants (GHz): 0.303, 0.147, 0.132

50
CP(C)N1C[C@H](N)CC[C@@H]1CC(=O)[C@H]1CNCN[C@H]1OC(F)(F)F
C -2.7557 0.1550 -2.3677
P -2.3199 1.8511 -1.8004
C -0.7621 2.0263 -2.7555
N -1.7361 1.6558 -0.2213
C -2.5097 2.2087 0.8805
C -3.3052 1.1374 1.6165
N -3.9886 1.7522 2.7481
C -2.3485 0.0645 2.1107
C -1.5281 -0.5061 0.9579
C -0.8163 0.5907 0.1583
C 0.3981 1.1692 0.9206
C 1.5031 0.1521 0.9986
O 1.7213 -0.4859 2.0144
C 2.3457 -0.0496 -0.2452
C 3.8180 0.3584 0.0293
N 4.5304 -0.5621 0.8937
C 4.4141 -1.9299 0.4174
N 3.0458 -2.4041 0.1951
C 2.3762 -1.5071 -0.7032
O 1.0044 -1.8869 -0.8832
C 0.7447 -3.1000 -1.4080
F 1.5854 -3.4294 -2.3876
F -0.4849 -3.0589 -1.9118
F 0.7740 -4.0730 -0.5045
H -1.9508 -0.5683 -2.2219
H -3.6460 -0.1914 -1.8439
H -2.9878 0.1991 -3.4332
H -0.2632 2.9511 -2.4693
H -1.0099 2.0840 -3.8161
H -0.0790 1.1860 -2.6122
H -1.8504 2.6959 1.6067
H -3.1748 2.9738 0.4781
H -3.9952 0.6790 0.8924
H -4.4455 1.0465 3.3113
H -4.7110 2.3840 2.4273
H -1.7000 0.5093 2.8696
H -2.9033 -0.7384 2.6017
H -0.7999 -1.2275 1.3307
H -2.1897 -1.0410 0.2729
H -0.4390 0.1419 -0.7603
H 0.1254 1.4625 1.9324
H 0.7458 2.0467 0.3722
H 1.9495 0.5667 -1.0550
H 3.8553 1.3596 0.4563
H 4.3381 0.3959 -0.9314
H 4.1470 -0.5055 1.8295
H 4.9469 -2.0032 -0.5331
H 4.8932 -2.5953 1.1297
H 2.5511 -2.3866 1.0820
H 2.8872 -1.5535 -1.6686

## CC[C@]12CCCC[C@]1(CC)NCC2, C12H23N

Vibrational wavenumbers, cm⁻¹: 74, 122, 151, 163, 178, 215, 239, 263, 281, 325, 353, 365, 366, 397, 399, 444, 487, 509, 564, 608, 652, 732, 764, 790, 796, 818, 839, 844, 850, 888, 927, 942, 953, 974, 998, 1024, 1033, 1038, 1053, 1058, 1067, 1088, 1099, 1131, 1145, 1169, 1198, 1211, 1216, 1237, 1252, 1284, 1290, 1302, 1309, 1324, 1334, 1347, 1365, 1371, 1379, 1381, 1385, 1391, 1406, 1417, 1450, 1486, 1488, 1501, 1503, 1507, 1512, 1513, 1517, 1518, 1526, 1528, 1533, 3031, 3036, 3039, 3040, 3043, 3051, 3053, 3054, 3062, 3071, 3071, 3080, 3088, 3090, 3092, 3102, 3107, 3110, 3113, 3117, 3121, 3132, 3522
Zero-point energy: 887.5 kJ/mol
Entropy at 298.15 K (vibrations below 60 cm^-1 counted as 60): 450.9 J/(mol K)
Rotational constants (GHz): 1.065, 0.823, 0.593

36
CC[C@]12CCCC[C@]1(CC)NCC2
C -1.7249 -1.9617 -1.8696
C -1.2616 -0.5898 -1.3880
C -0.0015 -0.6233 -0.4861
C -0.2006 -1.6142 0.6555
C -1.3529 -1.1327 1.5499
C -1.2193 0.3272 2.0106
C -0.8716 1.3152 0.8863
C 0.3195 0.7882 0.1010
C 1.5756 0.7740 1.0045
C 1.9374 2.1470 1.5593
N 0.6874 1.5768 -1.0824
C 1.4631 0.6405 -1.9322
C 1.1965 -0.8067 -1.4233
H -2.4982 -1.8508 -2.6290
H -0.9105 -2.5379 -2.3088
H -2.1473 -2.5519 -1.0574
H -2.0993 -0.1117 -0.8838
H -1.0459 0.0246 -2.2647
H 0.7185 -1.7036 1.2350
H -0.4194 -2.6148 0.2797
H -1.4306 -1.7755 2.4284
H -2.2931 -1.2499 1.0055
H -0.4485 0.3883 2.7818
H -2.1502 0.6352 2.4895
H -0.6534 2.2963 1.3072
H -1.7278 1.4528 0.2245
H 2.4199 0.4074 0.4210
H 1.4535 0.0756 1.8296
H 1.2355 2.4752 2.3253
H 1.9453 2.8865 0.7607
H 2.9263 2.1198 2.0157
H -0.1597 1.8382 -1.5698
H 1.1709 0.7654 -2.9737
H 2.5236 0.8818 -1.8660
H 0.9817 -1.4897 -2.2440
H 2.0617 -1.2018 -0.8921

## CC[C@]12CCCC[C@@]1(CC)NCC2, C12H23N

Vibrational wavenumbers, cm⁻¹: 65, 84, 112, 145, 172, 184, 224, 248, 264, 302, 313, 336, 362, 367, 396, 448, 480, 506, 576, 587, 655, 723, 766, 788, 797, 801, 824, 848, 875, 898, 942, 950, 963, 978, 1000, 1020, 1030, 1053, 1062, 1065, 1078, 1096, 1103, 1126, 1149, 1167, 1198, 1225, 1226, 1248, 1269, 1284, 1300, 1306, 1318, 1331, 1334, 1363, 1368, 1377, 1379, 1386, 1390, 1395, 1409, 1415, 1463, 1482, 1488, 1492, 1495, 1502, 1504, 1505, 1510, 1511, 1520, 1524, 1527, 3013, 3017, 3024, 3026, 3030, 3033, 3038, 3042, 3044, 3052, 3072, 3073, 3076, 3079, 3081, 3082, 3087, 3102, 3110, 3112, 3118, 3134, 3544
Zero-point energy: 885.0 kJ/mol
Entropy at 298.15 K (vibrations below 60 cm^-1 counted as 60): 463.9 J/(mol K)
Rotational constants (GHz): 0.978, 0.754, 0.641

36
CC[C@]12CCCC[C@@]1(CC)NCC2
C 1.9649 0.2570 2.5040
C 1.4892 -0.3021 1.1668
C 0.2999 0.4378 0.5437
C -0.8769 0.5441 1.5296
C -1.5904 -0.7773 1.7713
C -2.1629 -1.2893 0.4577
C -1.0659 -1.4425 -0.5901
C -0.1988 -0.1997 -0.7974
C 0.9800 -0.5519 -1.7221
C 0.5697 -0.9529 -3.1334
N -0.9686 0.8803 -1.4350
C -0.2785 2.1401 -1.1063
C 0.6609 1.8618 0.0917
H 1.2378 0.0933 3.2978
H 2.8935 -0.2245 2.8081
H 2.1529 1.3291 2.4377
H 2.3220 -0.2626 0.4640
H 1.2442 -1.3608 1.2886
H -0.5185 0.9756 2.4648
H -1.6046 1.2608 1.1357
H -0.8936 -1.5145 2.1805
H -2.3829 -0.6479 2.5100
H -2.9310 -0.5922 0.1079
H -2.6646 -2.2479 0.5972
H -0.4072 -2.2613 -0.2861
H -1.5027 -1.7299 -1.5470
H 1.5540 -1.3605 -1.2664
H 1.6535 0.3066 -1.7843
H 1.4520 -1.0916 -3.7576
H -0.0564 -0.1834 -3.5796
H 0.0131 -1.8890 -3.1429
H -1.8956 0.9006 -1.0338
H -1.0127 2.9139 -0.8867
H 0.2960 2.4788 -1.9689
H 0.5226 2.5835 0.8972
H 1.7057 1.9182 -0.2169

## C=C[C@H](CC#N)N/C=C/N, C7H11N3

Vibrational wavenumbers, cm⁻¹: 54, 60, 77, 89, 132, 145, 268, 272, 305, 317, 360, 373, 399, 497, 539, 612, 687, 731, 778, 828, 871, 931, 946, 950, 955, 1022, 1053, 1090, 1105, 1168, 1200, 1239, 1253, 1296, 1312, 1329, 1354, 1356, 1379, 1461, 1467, 1513, 1658, 1697, 1740, 2294, 2978, 3071, 3126, 3144, 3155, 3168, 3172, 3240, 3513, 3542, 3639
Zero-point energy: 460.0 kJ/mol
Entropy at 298.15 K (vibrations below 60 cm^-1 counted as 60): 445.2 J/(mol K)
Rotational constants (GHz): 1.456, 0.840, 0.564

21
C=C[C@H](CC#N)N/C=C/N
C 1.4333 -2.3954 0.0915
C 0.7959 -1.5577 -0.7228
C -0.4493 -0.8146 -0.3448
C -1.6084 -1.3032 -1.2233
C -2.8476 -0.5937 -0.9073
N -3.7936 0.0085 -0.6247
N -0.2689 0.6166 -0.5742
C 0.6952 1.2321 0.2621
C 0.4263 2.2455 1.0903
N 1.3609 2.8785 1.9280
H 2.3197 -2.9248 -0.2257
H 1.0827 -2.5676 1.1006
H 1.1623 -1.3745 -1.7276
H -0.6894 -1.0349 0.7039
H -1.7624 -2.3700 -1.0721
H -1.3671 -1.1330 -2.2723
H -1.1579 1.0948 -0.4861
H 1.7008 0.8425 0.1634
H -0.5887 2.6096 1.1925
H 2.3154 2.6626 1.6847
H 1.2409 3.8784 1.9638